Bond dissociation enthalpy by substituent (computed, gas phase, 298.15 K, from a machine-learned potential, ±0.5 kcal/mol)

substituent,molecule,product,bond dissociation enthalpy (kcal/mol)
bromo,CC(C)(Br)CCN,[CH2]C(C)(Br)CCN + [H],99.9
methylthio,CSC(C)(C)CCN,[CH2]C(C)(CCN)SC + [H],100.7
acetamido,CC(=O)NC(C)(C)CCN,[CH2]C(C)(CCN)NC(C)=O + [H],100.7
mercapto,CC(C)(S)CCN,[CH2]C(C)(S)CCN + [H],100.8
tert-butyl,CC(C)(C)C(C)(C)CCN,[CH2]C(C)(CCN)C(C)(C)C + [H],101.1
carbamoyl,CC(C)(CCN)C(N)=O,[CH2]C(C)(CCN)C(N)=O + [H],101.1
cyclopropyl,CC(C)(CCN)C1CC1,[CH2]C(C)(CCN)C1CC1 + [H],101.3
formyl,CC(C)(C=O)CCN,[CH2]C(C)(C=O)CCN + [H],101.6
dimethylamino,CN(C)C(C)(C)CCN,[CH2]C(C)(CCN)N(C)C + [H],101.6
acetyl,CC(=O)C(C)(C)CCN,[CH2]C(C)(CCN)C(C)=O + [H],101.6
aminomethyl,CC(C)(CN)CCN,[CH2]C(C)(CN)CCN + [H],101.7
H,CC(C)CCN,[CH2]C(C)CCN + [H],101.7
isopropyl,CC(C)C(C)(C)CCN,[CH2]C(C)(CCN)C(C)C + [H],101.7
chloro,CC(C)(Cl)CCN,[CH2]C(C)(Cl)CCN + [H],101.7
amino,CC(C)(N)CCN,[CH2]C(C)(N)CCN + [H],101.8
ethyl,CCC(C)(C)CCN,[CH2]C(C)(CC)CCN + [H],102.0
methylsulfonyl,CC(C)(CCN)S(C)(=O)=O,[CH2]C(C)(CCN)S(C)(=O)=O + [H],102.1
phenyl,CC(C)(CCN)c1ccccc1,[CH2]C(C)(CCN)c1ccccc1 + [H],102.1
methoxy,COC(C)(C)CCN,[CH2]C(C)(CCN)OC + [H],102.1
benzyl,CC(C)(CCN)Cc1ccccc1,[CH2]C(C)(CCN)Cc1ccccc1 + [H],102.2
hydroxymethyl,CC(C)(CO)CCN,[CH2]C(C)(CO)CCN + [H],102.2
vinyl,C=CC(C)(C)CCN,[CH2]C(C)(C=C)CCN + [H],102.3
methoxycarbonyl,COC(=O)C(C)(C)CCN,[CH2]C(C)(CCN)C(=O)OC + [H],102.4
carboxy,CC(C)(CCN)C(=O)O,[CH2]C(C)(CCN)C(=O)O + [H],102.4
methyl,CC(C)(C)CCN,[CH2]C(C)(C)CCN + [H],102.5
trifluoromethyl,CC(C)(CCN)C(F)(F)F,[CH2]C(C)(CCN)C(F)(F)F + [H],102.7
acetoxy,CC(=O)OC(C)(C)CCN,[CH2]C(C)(CCN)OC(C)=O + [H],102.7
ethynyl,C#CC(C)(C)CCN,C#CC([CH2])(C)CCN + [H],102.8
hydroxy,CC(C)(O)CCN,[CH2]C(C)(O)CCN + [H],103.1
fluoro,CC(C)(F)CCN,[CH2]C(C)(F)CCN + [H],103.1
nitro,CC(C)(CCN)[N+](=O)[O-],[CH2]C(C)(CCN)[N+](=O)[O-] + [H],103.2
cyano,CC(C)(C#N)CCN,[CH2]C(C)(C#N)CCN + [H],103.2